**Deprotonation enthalpies (calculated, isolated molecules, 298.15 K, ±0.5 kcal/mol)**

C#CCCC(=O)OCCO:

| ion formed | atom | deprotonation enthalpy (kcal/mol) |
| --- | --- | --- |
| C#CC[CH-]C(=O)OCCO | C | 356.6 |
| [C-]#CCCC(=O)OCCO | C | 362.1 |
| C#CCCC(=O)OCC[O-] | O | 370.0 |

C#CCOC(=O)CBr:

| ion formed | atom | deprotonation enthalpy (kcal/mol) |
| --- | --- | --- |
| C#CCOC(=O)[CH-]Br | C | 356.1 |
| [C-]#CCOC(=O)CBr | C | 365.9 |

C#CCOC(=O)CC(=O)OC:

| ion formed | atom | deprotonation enthalpy (kcal/mol) |
| --- | --- | --- |
| C#CCOC(=O)[CH-]C(=O)OC | C | 344.2 |
| [C-]#CCOC(=O)CC(=O)OC | C | 366.9 |

C#CCOC(=O)CC(C)(C)C:

| ion formed | atom | deprotonation enthalpy (kcal/mol) |
| --- | --- | --- |
| C#CCOC(=O)[CH-]C(C)(C)C | C | 365.0 |
| [C-]#CCOC(=O)CC(C)(C)C | C | 370.1 |